Calculated reaction enthalpies from bond strengths (gas phase, 298.15 K, bond dissociation enthalpies in kJ/mol, ±2 kJ/mol):

Fc1cnccn1 + Br (hydrogen bromide) -> Fc1cnc(Br)cn1 + [H][H] (hydrogen)
Broken: C-H in Fc1cnccn1 459, Br-H in Br (hydrogen bromide) 365
Formed: C-Br in Fc1cnc(Br)cn1 326, H-H in [H][H] (hydrogen) 435
ΔH = 824 - 761 = 63 kJ/mol

C=CCc1nccc(-c2ccncc2)n1 + ClCl (chlorine) -> Clc1nccc(-c2ccncc2)n1 + C=CCCl
Broken: C-C in C=CCc1nccc(-c2ccncc2)n1 365, Cl-Cl in ClCl (chlorine) 242
Formed: C-Cl in Clc1nccc(-c2ccncc2)n1 390, C-Cl in C=CCCl 290
ΔH = 607 - 680 = -73 kJ/mol